# Geometry (computed, gas phase, Å, at the energy minimum)

## CCO[C@@H]1NC[C@H](CC)[C@@H]1NC(=O)c1cnc2cn[nH]c2n1, C14H20N6O2

42
CCO[C@@H]1NC[C@H](CC)[C@@H]1NC(=O)c1cnc2cn[nH]c2n1 C14H20N6O2
H 2.561 -1.753 0.901
H -4.765 3.594 3.937
H 1.895 -1.039 -2.781
H 1.841 -2.790 -2.953
N -0.196 -0.769 0.599
H -1.503 -0.333 -4.116
H -1.522 -0.789 -1.672
N -1.491 1.271 1.778
C 0.592 -1.753 -0.095
C 3.493 1.957 -0.129
H -0.202 -2.889 -1.751
H -0.083 0.122 -2.103
H 2.871 -3.052 -0.930
H 4.498 2.364 -0.038
N -1.881 3.501 2.628
C 1.707 -1.973 -2.248
N -2.877 4.159 3.270
N 2.691 -2.084 -1.160
C -0.869 -1.111 -3.692
H 3.956 0.119 0.904
C -3.858 3.293 3.444
N -4.136 0.846 2.827
O -1.979 -2.135 0.928
C -3.504 2.027 2.904
C 3.531 0.451 -0.050
H 0.049 -1.147 -4.279
C 0.298 -1.929 -1.614
C -2.209 2.212 2.384
C -2.129 0.106 1.711
C 2.086 -1.421 -0.027
H -1.032 3.983 2.399
H 0.427 -2.708 0.403
C -0.580 -0.845 -2.220
O 2.195 -0.023 -0.151
H -3.871 -1.083 2.124
C -3.431 -0.102 2.226
H 0.155 0.172 0.678
H 4.131 0.022 -0.853
H 2.879 2.366 0.671
H -1.381 -2.066 -3.815
H 3.075 2.275 -1.082
C -1.432 -1.047 1.042

Rotational constants (GHz): 0.450, 0.158, 0.134

## CCO[C@@H]1NC[C@H](CC)[C@H]1NC(=O)c1cnc2cn[nH]c2n1, C14H20N6O2

42
CCO[C@@H]1NC[C@H](CC)[C@H]1NC(=O)c1cnc2cn[nH]c2n1 C14H20N6O2
H 4.410 -0.986 3.306
C -2.102 -1.708 -4.505
C -0.155 1.813 1.482
H -0.794 2.279 0.726
C -1.214 -2.574 -2.646
C -2.692 -1.482 -5.780
H -2.895 1.390 1.846
H -1.174 2.643 3.173
H -2.400 1.452 -4.854
C -0.395 -1.123 -0.772
H 2.824 -1.268 4.029
H 1.515 2.549 2.649
N -1.378 -0.165 -2.779
H 1.867 -1.699 1.756
O 2.576 0.247 1.892
H -2.998 -2.196 -6.524
H 0.919 3.722 1.457
C 3.470 -1.523 3.191
H 0.194 -0.355 1.584
N -1.749 -2.815 -3.835
C 0.363 0.478 0.904
O -0.023 -2.101 -0.138
C 2.807 -1.156 1.887
H 3.450 -1.410 1.037
C -1.030 -1.271 -2.127
H -0.901 -3.415 -2.045
C -0.953 1.653 2.766
H 2.949 2.419 0.699
N -0.291 0.147 -0.342
N -2.846 -0.190 -5.994
N -2.375 0.450 -4.895
H -0.326 1.146 3.504
H -2.799 0.781 3.497
H -0.562 0.875 -0.983
C 1.881 0.691 0.735
H -2.057 -0.122 2.180
C -2.249 0.881 2.563
N 1.989 2.113 0.609
H 2.276 0.175 -0.146
H 3.673 -2.592 3.223
C -1.914 -0.420 -3.969
C 1.108 2.665 1.639

Rotational constants (GHz): 0.515, 0.136, 0.125

## CCO[C@@H]1NC[C@@H](OC(F)(F)F)[C@@H]2CC[C@@H](N(C)C)C[C@]12C, C15H27F3N2O2

49
CCO[C@@H]1NC[C@@H](OC(F)(F)F)[C@@H]2CC[C@@H](N(C)C)C[C@]12C C15H27F3N2O2
H -2.230 -3.456 3.146
H 0.921 3.201 -1.109
C -1.732 2.589 -0.865
H -2.506 -0.430 3.179
H 0.429 -1.112 2.070
O 3.391 0.443 -1.285
H 0.451 1.237 -2.630
C 2.037 0.148 -1.724
H -1.667 3.307 -0.037
H 0.012 -2.887 0.244
H -3.634 1.794 -0.265
H 2.041 2.007 -2.771
C -3.029 -1.061 2.443
C 2.041 0.678 1.415
F 5.508 0.038 -1.333
H -1.925 -0.552 0.245
O -1.041 1.405 -0.520
C -1.273 -1.237 0.785
H 2.098 -0.484 -2.610
H -3.773 -1.647 2.982
H 0.536 -2.051 -2.028
H 2.749 1.310 0.889
N 1.175 2.249 -0.895
H -0.890 -2.335 3.408
C -0.663 -2.177 -0.242
H 0.142 2.327 0.876
H -0.592 0.310 2.147
H -3.548 -0.409 1.742
F 4.161 -1.604 -1.712
C 1.384 1.461 -2.097
C -1.479 -2.854 2.637
H -1.458 -2.753 -0.717
H -0.819 -3.531 2.098
H 2.553 -0.229 1.738
H -1.277 3.057 -1.745
H -3.734 3.111 -1.443
C 0.833 0.313 0.541
C 0.253 1.640 0.027
H 1.962 -1.344 -0.214
C 4.342 -0.282 -1.866
N -2.149 -1.955 1.716
F 4.421 -0.073 -3.191
C 1.274 -0.601 -0.630
C 0.119 -1.377 -1.274
H 1.699 1.205 2.309
C -0.163 -0.424 1.459
H -0.558 -0.691 -1.786
H -3.223 1.498 -1.956
C -3.170 2.227 -1.149

Rotational constants (GHz): 0.433, 0.180, 0.149